Enthalpies of homolysis, computed (isolated molecules, 298.15 K, ±0.5 kcal/mol):

C#Cc1ccc([N+](=O)[O-])[nH]1

bond,radicals formed,enthalpy of homolysis (kcal/mol)
C-C,[C]#C + O=[N+]([O-])c1cc[c][nH]1,147.1
C-H,[C]#Cc1ccc([N+](=O)[O-])[nH]1 + [H],127.2
C-H,C#Cc1c[c]c([N+](=O)[O-])[nH]1 + [H],121.9
C-H,C#Cc1[c]cc([N+](=O)[O-])[nH]1 + [H],120.8
N-H,C#CC1=CC=C([N+](=O)[O-])[N]1 + [H],96.7
C-N,C#Cc1cc[c][nH]1 + O=[N+][O-],80.1

C=Cc1ccc(C(=O)OC)[nH]1

bond,radicals formed,enthalpy of homolysis (kcal/mol)
C-C,[CH]=C + COC(=O)c1cc[c][nH]1,125.0
C-H,C=Cc1c[c]c(C(=O)OC)[nH]1 + [H],120.3
C-H,C=Cc1[c]cc(C(=O)OC)[nH]1 + [H],119.6
C-C,C=Cc1cc[c][nH]1 + CO[C]=O,118.2
C-H,[CH]=Cc1ccc(C(=O)OC)[nH]1 + [H],111.2
C-H,C=[C]c1ccc(C(=O)OC)[nH]1 + [H],103.7
C-O,C=Cc1ccc([C]=O)[nH]1 + C[O],100.7
C-H,[CH2]OC(=O)c1ccc(C=C)[nH]1 + [H],99.0
N-H,C=CC1=CC=C(C(=O)OC)[N]1 + [H],94.1
C-O,C=Cc1ccc(C([O])=O)[nH]1 + [CH3],89.2

C=Cc1ccc(C(C)=O)[nH]1

bond,radicals formed,enthalpy of homolysis (kcal/mol)
C-C,[CH]=C + CC(=O)c1cc[c][nH]1,124.8
C-H,C=Cc1[c]cc(C(C)=O)[nH]1 + [H],119.5
C-H,C=Cc1c[c]c(C(C)=O)[nH]1 + [H],119.3
C-H,[CH]=Cc1ccc(C(C)=O)[nH]1 + [H],111.2
C-C,C=Cc1cc[c][nH]1 + C[C]=O,110.6
C-H,C=[C]c1ccc(C(C)=O)[nH]1 + [H],103.3
C-H,[CH2]C(=O)c1ccc(C=C)[nH]1 + [H],96.1
N-H,C=CC1=CC=C(C(C)=O)[N]1 + [H],92.3
C-C,C=Cc1ccc([C]=O)[nH]1 + [CH3],87.4

C=Cc1ccc(C2CC2)[nH]1

bond,radicals formed,enthalpy of homolysis (kcal/mol)
C-C,[CH]=C + [c]1ccc(C2CC2)[nH]1,125.2
C-C,C=Cc1cc[c][nH]1 + [CH]1CC1,120.1
C-H,C=Cc1c[c]c(C2CC2)[nH]1 + [H],119.4
C-H,C=Cc1[c]cc(C2CC2)[nH]1 + [H],119.3
C-H,[CH]=Cc1ccc(C2CC2)[nH]1 + [H],110.8
C-H,C=Cc1ccc(C2[CH]C2)[nH]1 + [H],108.6
C-H,C=[C]c1ccc(C2CC2)[nH]1 + [H],103.6
C-H,C=Cc1ccc([C]2CC2)[nH]1 + [H],93.9
N-H,C=CC1=CC=C(C2CC2)[N]1 + [H],83.7

C=Cc1ccc(C=O)[nH]1

bond,radicals formed,enthalpy of homolysis (kcal/mol)
C-C,[CH]=C + O=Cc1cc[c][nH]1,124.8
C-H,C=Cc1c[c]c(C=O)[nH]1 + [H],119.8
C-H,C=Cc1[c]cc(C=O)[nH]1 + [H],119.7
C-H,[CH]=Cc1ccc(C=O)[nH]1 + [H],111.2
C-C,C=Cc1cc[c][nH]1 + [CH]=O,110.8
C-H,C=[C]c1ccc(C=O)[nH]1 + [H],102.8
N-H,C=CC1=CC=C(C=O)[N]1 + [H],92.9
C-H,C=Cc1ccc([C]=O)[nH]1 + [H],92.3

C=Cc1ccc(N)[nH]1

bond,radicals formed,enthalpy of homolysis (kcal/mol)
C-C,[CH]=C + Nc1cc[c][nH]1,125.3
C-H,C=Cc1c[c]c(N)[nH]1 + [H],119.7
C-H,C=Cc1[c]cc(N)[nH]1 + [H],119.1
C-H,[CH]=Cc1ccc(N)[nH]1 + [H],110.9
C-N,C=Cc1cc[c][nH]1 + [NH2],108.8
C-H,C=[C]c1ccc(N)[nH]1 + [H],103.3
N-H,C=Cc1ccc([NH])[nH]1 + [H],75.4
N-H,C=CC1=CC=C(N)[N]1 + [H],75.2